# Enthalpies of isomers of C7H16N2O, calculated (isolated molecules, 298.15 K, machine-learned potential, ±0.009 eV)

| isomer | enthalpy above the lowest of these (eV) |
| --- | --- |
| N[C@H]1CCOC[C@H](N)CC1 | 0.000 |
| N[C@H]1CCOC[C@@H](N)CC1 | 0.078 |